Electron affinities of radicals, computed (isolated molecules, 298.15 K, ±2 kJ/mol):

radical: anion | electron affinity (kJ/mol)
[NH]N=Cc1ccc(F)cc1: [NH-]N=Cc1ccc(F)cc1 | 173.6